Calculated conformers (isolated molecules, atoms numbered as in the SMILES, hydrogens last, ±0.004 eV)

C=C[C@H]1CCC[C@H](B(O)O)C1:

conformer: shape | ΔE (eV)
1: C1-C2-C3-C4 121°; C6-C7-B8-O9 168°; C7-B8-O9-H23 -1°; C7-B8-O10-H24 -178°; C2 on C3 axial; B8 on C7 equatorial | 0.000
2: C1-C2-C3-C4 119°; C6-C7-B8-O9 -56°; C7-B8-O9-H23 -179°; C7-B8-O10-H24 0°; C2 on C3 axial; B8 on C7 equatorial | 0.009
3: C1-C2-C3-C4 123°; C6-C7-B8-O9 -1°; C7-B8-O9-H23 0°; C7-B8-O10-H24 0°; C2 on C3 axial; B8 on C7 equatorial | 0.077
4: C1-C2-C3-C4 10°; C6-C7-B8-O9 176°; C7-B8-O9-H23 -1°; C7-B8-O10-H24 0°; C2 on C3 axial; B8 on C7 equatorial | 0.080
5: C1-C2-C3-C4 120°; C6-C7-B8-O9 -125°; C7-B8-O9-H23 0°; C7-B8-O10-H24 0°; C2 on C3 axial; B8 on C7 equatorial | 0.085

C=C[C@H]1CCC[C@H](Br)[C@@H]1N(C)[C@H]1CCC[C@H](S)O[C@H]1C:

1: C1-C2-C3-C4 -3°; C7-C9-N10-C11 -76°; C9-N10-C12-C13 42°; C15-C16-S17-H44 -54°; C2 on C3 equatorial; Br8 on C7 axial; N10 on C9 equatorial | 0.000
2: C1-C2-C3-C4 -95°; C7-C9-N10-C11 -103°; C9-N10-C12-C13 129°; C15-C16-S17-H44 -176°; C2 on C3 equatorial; Br8 on C7 axial; N10 on C9 equatorial | 0.002
3: C1-C2-C3-C4 -134°; C7-C9-N10-C11 -34°; C9-N10-C12-C13 -32°; C15-C16-S17-H44 170°; C2 on C3 axial; Br8 on C7 equatorial; N10 on C9 axial | 0.020
4: C1-C2-C3-C4 121°; C7-C9-N10-C11 146°; C9-N10-C12-C13 87°; C15-C16-S17-H44 165°; C2 on C3 equatorial; Br8 on C7 axial; N10 on C9 equatorial | 0.053
5: C1-C2-C3-C4 -134°; C7-C9-N10-C11 -35°; C9-N10-C12-C13 -37°; C15-C16-S17-H44 -39°; C2 on C3 axial; Br8 on C7 equatorial; N10 on C9 axial | 0.073

C=C[C@H]1CCC[C@H](Br)[C@@H]1N(C)[C@H]1CCC[C@H](S)O[C@@H]1C:

1: C1-C2-C3-C4 -61°; C7-C9-N10-C11 -121°; C9-N10-C12-C13 90°; C15-C16-S17-H44 -56°; C2 on C3 equatorial; Br8 on C7 axial; N10 on C9 equatorial | 0.000
2: C1-C2-C3-C4 120°; C7-C9-N10-C11 23°; C9-N10-C12-C13 137°; C15-C16-S17-H44 170°; C2 on C3 equatorial; Br8 on C7 axial; N10 on C9 equatorial | 0.083
3: C1-C2-C3-C4 109°; C7-C9-N10-C11 -108°; C9-N10-C12-C13 97°; C15-C16-S17-H44 45°; C2 on C3 equatorial; Br8 on C7 axial; N10 on C9 equatorial | 0.122
4: C1-C2-C3-C4 -8°; C7-C9-N10-C11 -101°; C9-N10-C12-C13 93°; C15-C16-S17-H44 -39°; C2 on C3 equatorial; Br8 on C7 axial; N10 on C9 equatorial | 0.142
5: C1-C2-C3-C4 110°; C7-C9-N10-C11 -70°; C9-N10-C12-C13 -58°; C15-C16-S17-H44 47°; C2 on C3 equatorial; Br8 on C7 axial; N10 on C9 equatorial | 0.149